## Reaction enthalpies from bond strengths (calculated, gas phase, 298.15 K, bond dissociation enthalpies in kJ/mol, ±1.9 kJ/mol)

O=CCC(=O)Br + O -> O=CC(O)C(=O)Br + [H][H]
Broken: C-H in O=CCC(=O)Br 379.9, O-H in O 496.4
Formed: C-O in O=CC(O)C(=O)Br 358.1, H-H in [H][H] 435.4
ΔH = 876.3 - 793.5 = 82.8 kJ/mol

O=CCC(=O)CF + OO -> O=C(CO)CF + O=CO
Broken: C-C in O=CCC(=O)CF 315.9, O-O in OO 209.5
Formed: C-O in O=C(CO)CF 370.7, C-O in O=CO 456.8
ΔH = 525.4 - 827.5 = -302.1 kJ/mol